## Conformers (calculated, isolated molecules, atoms numbered as in the SMILES, hydrogens last, ±0.4 kJ/mol)

### CS(=O)(=O)[C@@H](C#N)COC(F)(F)F

| conformer | shape | energy above the lowest (kJ/mol) |
| --- | --- | --- |
| 1 | C1-S2-C5-C6 -48°; S2-C5-C8-O9 -69°; C5-C8-O9-C10 -177°; C8-O9-C10-F11 -179° | 0.00 |
| 2 | C1-S2-C5-C6 51°; S2-C5-C8-O9 170°; C5-C8-O9-C10 175°; C8-O9-C10-F11 179° | 4.69 |
| 3 | C1-S2-C5-C6 51°; S2-C5-C8-O9 177°; C5-C8-O9-C10 -97°; C8-O9-C10-F11 57° | 5.15 |
| 4 | C1-S2-C5-C6 -50°; S2-C5-C8-O9 176°; C5-C8-O9-C10 -100°; C8-O9-C10-F11 176° | 8.30 |
| 5 | C1-S2-C5-C6 50°; S2-C5-C8-O9 146°; C5-C8-O9-C10 77°; C8-O9-C10-F11 48° | 11.92 |

### CS(=O)(=O)C[C@@H](C#N)C1CCC1

| conformer | shape | energy above the lowest (kJ/mol) |
| --- | --- | --- |
| 1 | C1-S2-C5-C6 -77°; S2-C5-C6-C7 76°; C5-C6-C9-C10 172° | 0.00 |
| 2 | C1-S2-C5-C6 -77°; S2-C5-C6-C7 76°; C5-C6-C9-C10 75° | 3.13 |
| 3 | C1-S2-C5-C6 -77°; S2-C5-C6-C7 77°; C5-C6-C9-C10 -49° | 6.72 |
| 4 | C1-S2-C5-C6 93°; S2-C5-C6-C7 170°; C5-C6-C9-C10 -169° | 7.35 |
| 5 | C1-S2-C5-C6 -158°; S2-C5-C6-C7 168°; C5-C6-C9-C10 81° | 7.68 |

### CS(=O)(=O)C[C@@H](C#N)c1ccc([N+](=O)[O-])cc1

| conformer | shape | energy above the lowest (kJ/mol) |
| --- | --- | --- |
| 1 | C1-S2-C5-C6 -80°; S2-C5-C6-C7 74°; C5-C6-C9-C10 83°; C11-C12-N13-O14 -1° | 0.00 |
| 2 | C1-S2-C5-C6 87°; S2-C5-C6-C7 171°; C5-C6-C9-C10 106°; C11-C12-N13-O14 2° | 0.35 |
| 3 | C1-S2-C5-C6 -160°; S2-C5-C6-C7 171°; C5-C6-C9-C10 99°; C11-C12-N13-O14 1° | 3.64 |
| 4 | C1-S2-C5-C6 86°; S2-C5-C6-C7 -56°; C5-C6-C9-C10 -107°; C11-C12-N13-O14 0° | 9.51 |

### CS(=O)(=O)C[C@@H](C#N)c1cccs1

| conformer | shape | energy above the lowest (kJ/mol) |
| --- | --- | --- |
| 1 | C1-S2-C5-C6 85°; S2-C5-C6-C7 170°; C5-C6-C9-C10 108° | 0.00 |
| 2 | C1-S2-C5-C6 -82°; S2-C5-C6-C7 72°; C5-C6-C9-C10 -105° | 1.92 |
| 3 | C1-S2-C5-C6 -83°; S2-C5-C6-C7 72°; C5-C6-C9-C10 114° | 3.45 |
| 4 | C1-S2-C5-C6 84°; S2-C5-C6-C7 170°; C5-C6-C9-C10 -68° | 3.56 |
| 5 | C1-S2-C5-C6 -83°; S2-C5-C6-C7 -70°; C5-C6-C9-C10 -102° | 10.91 |

### CS(=O)(=O)C[C@@H](S)C#N

| conformer | shape | energy above the lowest (kJ/mol) |
| --- | --- | --- |
| 1 | C1-S2-C5-C6 84°; S2-C5-C6-S7 164°; C5-C6-S7-H16 67° | 0.00 |
| 2 | C1-S2-C5-C6 83°; S2-C5-C6-S7 168°; C5-C6-S7-H16 -179° | 2.29 |
| 3 | C1-S2-C5-C6 -84°; S2-C5-C6-S7 -73°; C5-C6-S7-H16 59° | 2.54 |
| 4 | C1-S2-C5-C6 83°; S2-C5-C6-S7 168°; C5-C6-S7-H16 -69° | 3.83 |
| 5 | C1-S2-C5-C6 176°; S2-C5-C6-S7 82°; C5-C6-S7-H16 -57° | 5.04 |

### CS(=O)(=O)C[C@@H]([SiH3])C#N

| conformer | shape | energy above the lowest (kJ/mol) |
| --- | --- | --- |
| 1 | C1-S2-C5-C6 76°; S2-C5-C6-Si7 163° | 0.00 |
| 2 | C1-S2-C5-C6 -75°; S2-C5-C6-Si7 -54° | 2.31 |
| 3 | C1-S2-C5-C6 174°; S2-C5-C6-Si7 62° | 5.36 |
| 4 | C1-S2-C5-C6 178°; S2-C5-C6-Si7 156° | 11.74 |